Isomers (calculated, gas phase, 298.15 K):

C13H18NO2P (±0.03 eV):

{"isomer": "C=C[C@@H](OC(=O)Cc1ccc(N)cc1)P(C)C", "enthalpy_above_the_lowest_of_these_ev": 0.000}
{"isomer": "CP(C)[C@@H]1CC[C@H](c2ccc([N+](=O)[O-])cc2)C1", "enthalpy_above_the_lowest_of_these_ev": 2.264}

C8H13ClO2 (±0.009 eV):

{"isomer": "CC(C)COC(=O)/C=C/CCl", "enthalpy_above_the_lowest_of_these_ev": 0.000}
{"isomer": "CC(C)COC(=O)/C=C\\CCl", "enthalpy_above_the_lowest_of_these_ev": 0.053}

C8H9BO4S (±0.01 eV):

{"isomer": "O=C(/C=C/c1cccs1)OCB(O)O", "enthalpy_above_the_lowest_of_these_ev": 0.000}
{"isomer": "O=C(/C=C\\c1cccs1)OCB(O)O", "enthalpy_above_the_lowest_of_these_ev": 0.198}

C13H14N6S (±0.04 eV):

{"isomer": "C[C@@H](CCCc1cnncn1)c1ncc2cnsc2n1", "enthalpy_above_the_lowest_of_these_ev": 0.000}
{"isomer": "CN(C)c1nnsc1NCc1ccc2cccnc2n1", "enthalpy_above_the_lowest_of_these_ev": 0.279}
{"isomer": "C=Cc1snc2c(CC)c(Cn3nnc(C)n3)ncc12", "enthalpy_above_the_lowest_of_these_ev": 0.560}
{"isomer": "CN(C)c1cc(N(C)c2cncnn2)cc2csnc12", "enthalpy_above_the_lowest_of_these_ev": 0.910}

C2H7BFO2P (±0.014 eV):

{"isomer": "OB(O)C[P@@H]CF", "enthalpy_above_the_lowest_of_these_ev": 0.000}
{"isomer": "OB(O)[P@@H]CCF", "enthalpy_above_the_lowest_of_these_ev": 0.060}

C18H33N (±0.013 eV):

{"isomer": "C1CCCN(CCC[C@@]23CCCC[C@H]2CCC3)CC1", "enthalpy_above_the_lowest_of_these_ev": 0.000}
{"isomer": "C1CCCN(CCC[C@@]23CCCC[C@@H]2CCC3)CC1", "enthalpy_above_the_lowest_of_these_ev": 0.045}